Calculated positions (Å), relaxed molecules. Atoms in the order of the SMILES, hydrogens last

## CC(=O)CN(C=O)CC=O

Bonds of each atom but hydrogen, with their lengths:
C1: C2 1.504, H11 1.085, H12 1.090, H13 1.091
C2: C1 1.504, O3 1.209, C4 1.523
O3: C2 1.209
C4: C2 1.523, N5 1.436, H14 1.092, H15 1.093
N5: C4 1.436, C6 1.360, C8 1.439
C6: N5 1.360, O7 1.212, H16 1.100
O7: C6 1.212
C8: N5 1.439, C9 1.505, H17 1.094, H18 1.092
C9: C8 1.505, O10 1.206, H19 1.105
O10: C9 1.206

Double bonds: C2=O3, C6=O7, C9=O10

Angles: C1–C2–O3 123°, C1–C2–C4 115°, O3–C2–C4 122°, C2–C4–N5 114°, C4–N5–C6 121°, C4–N5–C8 120°, C6–N5–C8 119°, N5–C6–O7 125°, N5–C8–C9 114°, C8–C9–O10 125°

atom x y z
C1 -2.456 0.794 -1.291
C2 -1.394 -0.135 -0.770
O3 -1.619 -1.281 -0.458
C4 -0.004 0.474 -0.641
N5 0.964 -0.404 -0.045
C6 2.017 -0.882 -0.761
O7 2.882 -1.610 -0.324
C8 0.829 -0.787 1.335
C9 1.029 0.348 2.303
O10 1.256 1.489 1.987
H11 -3.369 0.239 -1.478
H12 -2.122 1.287 -2.204
H13 -2.648 1.575 -0.554
H14 -0.075 1.408 -0.079
H15 0.336 0.743 -1.644
H16 2.006 -0.531 -1.803
H17 -0.152 -1.235 1.519
H18 1.579 -1.553 1.542
H19 0.939 0.059 3.366

## N#Cc1ccc([C@H]2C[C@H]2CO)cc1

Bonds of each atom but hydrogen, with their lengths:
N1: C2 1.158
C2: N1 1.158, C3 1.434
C3: C2 1.434, C4 1.397, C13 1.393
C4: C3 1.397, C5 1.385, H14 1.080
C5: C4 1.385, C6 1.399, H15 1.083
C6: C5 1.399, C7 1.486, C12 1.395
C7: C6 1.486, C8 1.503, C9 1.519, H16 1.082
C8: C7 1.503, C9 1.499, H17 1.082, H18 1.078
C9: C7 1.519, C8 1.499, C10 1.501, H19 1.081
C10: C9 1.501, O11 1.417, H20 1.094, H21 1.088
O11: C10 1.417, H22 0.960
C12: C6 1.395, C13 1.388, H23 1.081
C13: C3 1.393, C12 1.388, H24 1.080

Triple bond: N1#C2
Aromatic bonds: C3:C4, C3:C13, C4:C5, C5:C6, C6:C12, C12:C13

Angles: N1–C2–C3 180°, C2–C3–C4 120°, C2–C3–C13 120°, C4–C3–C13 120°, C3–C4–C5 120°, C4–C5–C6 121°, C5–C6–C7 118°, C5–C6–C12 118°, C7–C6–C12 123°, C6–C7–C8 123°, C6–C7–C9 121°, C8–C7–C9 59°, C7–C8–C9 61°, C7–C9–C8 60°, C7–C9–C10 119°, C8–C9–C10 119°, C9–C10–O11 112°, C6–C12–C13 121°, C3–C13–C12 120°

atom x y z
N1 1.937 2.652 4.227
C2 1.454 1.981 3.416
C3 0.858 1.150 2.411
C4 1.437 -0.080 2.088
C5 0.854 -0.875 1.115
C6 -0.305 -0.471 0.443
C7 -0.856 -1.360 -0.613
C8 -1.960 -0.951 -1.547
C9 -0.565 -1.089 -2.079
C10 0.201 0.144 -2.462
O11 1.599 -0.012 -2.288
C12 -0.877 0.754 0.788
C13 -0.303 1.562 1.760
H14 2.333 -0.401 2.599
H15 1.302 -1.830 0.868
H16 -0.837 -2.408 -0.346
H17 -2.350 0.054 -1.460
H18 -2.693 -1.697 -1.810
H19 -0.343 -1.963 -2.675
H20 -0.167 1.004 -1.894
H21 0.054 0.362 -3.518
H22 1.764 -0.116 -1.348
H23 -1.786 1.081 0.303
H24 -0.753 2.509 2.020

## NC(=O)[C@H](NOc1ccccc1)C(=O)O

Bonds of each atom but hydrogen, with their lengths:
N1: C2 1.335, H16 1.006, H17 1.004
C2: N1 1.335, O3 1.228, C4 1.522
O3: C2 1.228
C4: C2 1.522, N5 1.449, C13 1.537, H18 1.097
N5: C4 1.449, O6 1.433, H19 1.017
O6: N5 1.433, C7 1.375
C7: O6 1.375, C8 1.393, C12 1.389
C8: C7 1.393, C9 1.386, H20 1.080
C9: C8 1.386, C10 1.394, H21 1.081
C10: C9 1.394, C11 1.386, H22 1.081
C11: C10 1.386, C12 1.396, H23 1.081
C12: C7 1.389, C11 1.396, H24 1.078
C13: C4 1.537, O14 1.202, O15 1.321
O14: C13 1.202
O15: C13 1.321, H25 0.985

Double bonds: C2=O3, C13=O14
Aromatic bonds: C7:C8, C7:C12, C8:C9, C9:C10, C10:C11, C11:C12

Angles: N1–C2–O3 124°, N1–C2–C4 117°, O3–C2–C4 120°, C2–C4–N5 114°, C2–C4–C13 112°, N5–C4–C13 109°, C4–N5–O6 106°, N5–O6–C7 113°, O6–C7–C8 115°, O6–C7–C12 124°, C8–C7–C12 121°, C7–C8–C9 119°, C8–C9–C10 121°, C9–C10–C11 119°, C10–C11–C12 121°, C7–C12–C11 119°, C4–C13–O14 121°, C4–C13–O15 116°, O14–C13–O15 124°

atom x y z
N1 0.457 1.684 -1.228
C2 -0.755 2.182 -0.974
O3 -1.064 3.357 -1.154
C4 -1.783 1.215 -0.404
N5 -1.321 -0.157 -0.355
O6 -0.759 -0.348 0.949
C7 0.456 -0.992 0.917
C8 1.190 -0.915 2.098
C9 2.424 -1.542 2.172
C10 2.932 -2.239 1.077
C11 2.186 -2.309 -0.089
C12 0.938 -1.691 -0.182
C13 -3.115 1.268 -1.169
O14 -3.774 0.274 -1.320
O15 -3.494 2.465 -1.580
H16 0.644 0.703 -1.108
H17 1.162 2.301 -1.589
H18 -2.008 1.584 0.604
H19 -2.150 -0.746 -0.380
H20 0.785 -0.364 2.934
H21 2.995 -1.481 3.088
H22 3.897 -2.722 1.139
H23 2.564 -2.855 -0.942
H24 0.349 -1.764 -1.082
H25 -2.752 3.094 -1.426

## CO[C@](O)(F)CC1CCC1

Bonds of each atom but hydrogen, with their lengths:
C1: O2 1.421, H11 1.084, H12 1.091, H13 1.089
O2: C1 1.421, C3 1.382
C3: O2 1.382, O4 1.364, F5 1.395, C6 1.512
O4: C3 1.364, H14 0.963
F5: C3 1.395
C6: C3 1.512, C7 1.513, H15 1.091, H16 1.091
C7: C6 1.513, C8 1.545, C10 1.545, H17 1.091
C8: C7 1.545, C9 1.545, H18 1.088, H19 1.090
C9: C8 1.545, C10 1.544, H20 1.087, H21 1.089
C10: C7 1.545, C9 1.544, H22 1.090, H23 1.087

Angles: C1–O2–C3 116°, O2–C3–O4 107°, O2–C3–F5 107°, O2–C3–C6 116°, O4–C3–F5 109°, O4–C3–C6 110°, F5–C3–C6 107°, C3–C6–C7 113°, C6–C7–C8 118°, C6–C7–C10 120°, C8–C7–C10 88°, C7–C8–C9 88°, C8–C9–C10 88°, C7–C10–C9 88°

atom x y z
C1 2.233 -1.461 -1.171
O2 1.198 -1.898 -0.301
C3 -0.090 -1.636 -0.728
O4 -0.939 -2.185 0.187
F5 -0.262 -2.287 -1.950
C6 -0.431 -0.178 -0.939
C7 -0.138 0.688 0.266
C8 -0.511 2.185 0.187
C9 -0.883 2.119 1.685
C10 -1.029 0.590 1.525
H11 3.158 -1.831 -0.744
H12 2.273 -0.372 -1.220
H13 2.102 -1.871 -2.171
H14 -0.556 -3.026 0.459
H15 -1.491 -0.134 -1.192
H16 0.122 0.177 -1.810
H17 0.909 0.587 0.557
H18 0.255 2.890 -0.128
H19 -1.400 2.325 -0.428
H20 -1.749 2.684 2.020
H21 -0.029 2.369 2.312
H22 -2.047 0.314 1.249
H23 -0.696 -0.054 2.335

## C#CCC[C@H](C=O)C1CCC1

Bonds of each atom but hydrogen, with their lengths:
C1: C2 1.206, H12 1.060
C2: C1 1.206, C3 1.463
C3: C2 1.463, C4 1.531, H13 1.090, H14 1.091
C4: C3 1.531, C5 1.520, H15 1.090, H16 1.091
C5: C4 1.520, C6 1.506, C8 1.525, H17 1.098
C6: C5 1.506, O7 1.209, H18 1.105
O7: C6 1.209
C8: C5 1.525, C9 1.548, C11 1.546, H19 1.094
C9: C8 1.548, C10 1.543, H20 1.091, H21 1.088
C10: C9 1.543, C11 1.545, H22 1.089, H23 1.086
C11: C8 1.546, C10 1.545, H24 1.088, H25 1.091

Double bond: C6=O7
Triple bond: C1#C2

Angles: C1–C2–C3 178°, C2–C3–C4 112°, C3–C4–C5 114°, C4–C5–C6 113°, C4–C5–C8 112°, C6–C5–C8 108°, C5–C6–O7 125°, C5–C8–C9 120°, C5–C8–C11 118°, C9–C8–C11 88°, C8–C9–C10 88°, C9–C10–C11 88°, C8–C11–C10 88°

atom x y z
C1 2.056 -3.051 0.850
C2 2.340 -2.032 0.271
C3 2.645 -0.777 -0.417
C4 1.603 0.309 -0.135
C5 0.200 -0.065 -0.584
C6 0.066 -0.128 -2.083
O7 0.914 0.228 -2.867
C8 -0.846 0.910 -0.053
C9 -2.350 0.589 -0.229
C10 -2.590 1.174 1.179
C11 -1.089 0.958 1.473
H12 1.826 -3.955 1.354
H13 2.706 -0.958 -1.490
H14 3.628 -0.430 -0.096
H15 1.908 1.223 -0.645
H16 1.584 0.515 0.936
H17 -0.062 -1.059 -0.199
H18 -0.904 -0.508 -2.452
H19 -0.635 1.916 -0.427
H20 -2.512 -0.490 -0.237
H21 -2.877 1.035 -1.070
H22 -2.833 2.234 1.128
H23 -3.309 0.674 1.821
H24 -0.563 1.713 2.053
H25 -0.909 -0.023 1.915

## N/N=C/CF

Bonds of each atom but hydrogen, with their lengths:
N1: N2 1.374, H6 1.014, H7 1.006
N2: N1 1.374, C3 1.275
C3: N2 1.275, C4 1.484, H8 1.092
C4: C3 1.484, F5 1.393, H9 1.087, H10 1.090
F5: C4 1.393

Double bond: N2=C3

Angles: N1–N2–C3 117°, N2–C3–C4 119°, C3–C4–F5 110°

atom x y z
N1 -1.293 1.554 -0.425
N2 -0.919 0.254 -0.186
C3 0.296 0.050 0.142
C4 0.727 -1.322 0.510
F5 1.757 -1.730 -0.334
H6 -0.539 2.145 -0.758
H7 -2.079 1.568 -1.053
H8 1.035 0.854 0.173
H9 -0.105 -2.013 0.403
H10 1.120 -1.360 1.526